Isomers, calculated (gas phase, 298.15 K):

C11H18N4OSSi (±1.2 kJ/mol)

isomer: enthalpy above the lowest of these (kJ/mol)
CS[C@H]1N[C@H](C#Cc2nnon2)C[C@@H]1[Si](C)(C)C: 0.0
CS[C@H]1N[C@@H](C#Cc2nnon2)C[C@@H]1[Si](C)(C)C: 3.5
CS[C@H]1N[C@@H](C#Cc2nnon2)C[C@H]1[Si](C)(C)C: 3.8
CS[C@H]1N[C@H](C#Cc2nnon2)C[C@H]1[Si](C)(C)C: 7.1

C9H10OS2 (±2 kJ/mol)

CSCC(=S)Oc1ccccc1: 0.0
C=C(CO/C=C\S)c1cccs1: 106.5

C11H16ClOP (±3 kJ/mol)

CP(C)CC[C@H](Cl)Oc1ccccc1: 0.0
CP(C)[C@H](Cl)CCOc1ccccc1: 8.0